**Vibrations (computed, isolated molecules, harmonic)**

CS[C@H]1c2c(csc2Cl)N[C@H]1C, C8H10ClNS2

Harmonic vibrations (cm^-1): 61, 72, 98, 136, 158, 171, 212, 242, 263, 278, 307, 353, 398, 432, 480, 509, 538, 600, 662, 686, 720, 738, 756, 787, 844, 874, 928, 962, 982, 993, 1016, 1046, 1135, 1157, 1174, 1199, 1224, 1251, 1318, 1358, 1375, 1402, 1423, 1448, 1469, 1490, 1493, 1498, 1557, 1648, 2970, 3044, 3047, 3090, 3117, 3137, 3142, 3150, 3255, 3579
Zero-point energy: 4.554 eV
Entropy at 298.15 K (vibrations below 60 cm^-1 counted as 60): 462.1 J/(mol K)
Rotational constants (GHz): 0.939, 0.536, 0.414

CS[C@H]1c2c(csc2Cl)N[C@@H]1C, C8H10ClNS2

Harmonic vibrations (cm^-1): 52, 60, 87, 126, 144, 176, 227, 254, 257, 282, 308, 346, 385, 444, 472, 504, 529, 591, 669, 702, 725, 751, 773, 788, 845, 883, 931, 970, 982, 991, 1014, 1050, 1113, 1138, 1155, 1184, 1228, 1254, 1310, 1359, 1372, 1397, 1410, 1453, 1471, 1490, 1499, 1503, 1554, 1646, 3029, 3047, 3076, 3081, 3110, 3116, 3137, 3150, 3255, 3577
Zero-point energy: 4.552 eV
Entropy at 298.15 K (vibrations below 60 cm^-1 counted as 60): 465.4 J/(mol K)
Rotational constants (GHz): 0.809, 0.562, 0.444